# Effects of one substituent, computed (isolated molecules, 298.15 K, from a machine-learned potential, ±2 kJ/mol)

## Bond dissociation enthalpy

substituent,molecule,product,bond dissociation enthalpy (kJ/mol)
ethyl,CCc1ccc2ccc(N(C)C)cc2n1,CCc1ccc2[c]cc(N(C)C)cc2n1 + [H],470.4
isopropyl,CC(C)c1ccc2ccc(N(C)C)cc2n1,CC(C)c1ccc2[c]cc(N(C)C)cc2n1 + [H],470.6
methoxy,COc1ccc2ccc(N(C)C)cc2n1,COc1ccc2[c]cc(N(C)C)cc2n1 + [H],470.6
methylthio,CSc1ccc2ccc(N(C)C)cc2n1,CSc1ccc2[c]cc(N(C)C)cc2n1 + [H],470.8
methyl,Cc1ccc2ccc(N(C)C)cc2n1,Cc1ccc2[c]cc(N(C)C)cc2n1 + [H],470.9
aminomethyl,CN(C)c1ccc2ccc(CN)nc2c1,CN(C)c1c[c]c2ccc(CN)nc2c1 + [H],471.0
ethynyl,C#Cc1ccc2ccc(N(C)C)cc2n1,C#Cc1ccc2[c]cc(N(C)C)cc2n1 + [H],471.2
acetoxy,CC(=O)Oc1ccc2ccc(N(C)C)cc2n1,CC(=O)Oc1ccc2[c]cc(N(C)C)cc2n1 + [H],471.5
fluoro,CN(C)c1ccc2ccc(F)nc2c1,CN(C)c1c[c]c2ccc(F)nc2c1 + [H],471.6
formyl,CN(C)c1ccc2ccc(C=O)nc2c1,CN(C)c1c[c]c2ccc(C=O)nc2c1 + [H],471.9
carbamoyl,CN(C)c1ccc2ccc(C(N)=O)nc2c1,CN(C)c1c[c]c2ccc(C(N)=O)nc2c1 + [H],471.9
carboxy,CN(C)c1ccc2ccc(C(=O)O)nc2c1,CN(C)c1c[c]c2ccc(C(=O)O)nc2c1 + [H],472.9

## Hydrolysis of the C(=O)-N bond with O

substituent,molecule,product,reaction enthalpy (kJ/mol)
fluoro,CC(N)C(=O)NCF,CC(N)C(=O)O + NCF,14.0
trifluoromethyl,CC(N)C(=O)NCC(F)(F)F,CC(N)C(=O)O + NCC(F)(F)F,25.7
methoxy,COCNC(=O)C(C)N,CC(N)C(=O)O + COCN,27.1
nitro,CC(N)C(=O)NC[N+](=O)[O-],CC(N)C(=O)O + NC[N+](=O)[O-],28.2
methoxycarbonyl,COC(=O)CNC(=O)C(C)N,CC(N)C(=O)O + COC(=O)CN,31.2
carboxy,CC(N)C(=O)NCC(=O)O,CC(N)C(=O)O + NCC(=O)O,32.0
formyl,CC(N)C(=O)NCC=O,CC(N)C(=O)O + NCC=O,32.9
vinyl,C=CCNC(=O)C(C)N,C=CCN + CC(N)C(=O)O,33.6
H,CNC(=O)C(C)N,CC(N)C(=O)O + CN,35.6
ethyl,CCCNC(=O)C(C)N,CC(N)C(=O)O + CCCN,37.2
benzyl,CC(N)C(=O)NCCc1ccccc1,CC(N)C(=O)O + NCCc1ccccc1,39.1
tert-butyl,CC(N)C(=O)NCC(C)(C)C,CC(C)(C)CN + CC(N)C(=O)O,40.5

## Proton affinity

substituent,molecule,product,proton affinity (kJ/mol)
trifluoromethyl,N=C(CC(F)(F)F)OCN,NCOC(=[NH2+])CC(F)(F)F,919.4
chloro,N=C(CCl)OCN,NCOC(=[NH2+])CCl,926.9
methylsulfonyl,CS(=O)(=O)CC(=N)OCN,CS(=O)(=O)CC(=[NH2+])OCN,936.8
H,CC(=N)OCN,CC(=[NH2+])OCN,947.1
phenoxy,N=C(COc1ccccc1)OCN,NCOC(=[NH2+])COc1ccccc1,950.1
carboxy,N=C(CC(=O)O)OCN,NCOC(=[NH2+])CC(=O)O,954.3
methoxy,COCC(=N)OCN,COCC(=[NH2+])OCN,957.4
4-chlorophenyl,N=C(Cc1ccc(Cl)cc1)OCN,NCOC(=[NH2+])Cc1ccc(Cl)cc1,961.5
dimethylamino,CN(C)CC(=N)OCN,CN(C)CC(=[NH2+])OCN,970.0
propargyl,C#CCCC(=N)OCN,C#CCCC(=[NH2+])OCN,977.1
methoxymethyl,COCCC(=N)OCN,COCCC(=[NH2+])OCN,990.4